Vibrations (computed, isolated molecules, harmonic)

**C[C@H](O)C[C@H]1CCN[C@@H](P(C)C)S[C@H]1C(F)(F)F, C11H21F3NOPS**

Harmonic vibrations (cm^-1): 41, 46, 55, 63, 78, 86, 108, 123, 147, 173, 179, 192, 198, 229, 238, 245, 255, 267, 275, 280, 291, 293, 336, 364, 372, 429, 442, 480, 510, 527, 550, 584, 612, 649, 693, 707, 730, 759, 768, 810, 825, 835, 870, 882, 887, 900, 933, 942, 971, 972, 979, 1011, 1060, 1069, 1099, 1122, 1124, 1139, 1151, 1177, 1190, 1203, 1209, 1245, 1264, 1278, 1290, 1306, 1318, 1318, 1329, 1332, 1355, 1373, 1384, 1393, 1411, 1412, 1423, 1428, 1463, 1465, 1473, 1480, 1487, 1500, 1501, 1504, 1516, 1521, 3014, 3022, 3026, 3029, 3030, 3033, 3042, 3048, 3056, 3064, 3073, 3082, 3101, 3109, 3112, 3114, 3131, 3142, 3144, 3494, 3818
Zero-point energy: 844 kJ/mol
Entropy at 298.15 K (vibrations below 60 cm^-1 counted as 60): 621.8 J/(mol K)
Rotational constants (GHz): 0.478, 0.231, 0.176

**C[C@H](O)C[C@H]1CCN[C@@H](P(C)C)S[C@@H]1C(F)(F)F, C11H21F3NOPS**

Harmonic vibrations (cm^-1): 24, 41, 46, 58, 63, 68, 110, 129, 170, 174, 194, 201, 218, 222, 239, 241, 254, 273, 283, 285, 294, 315, 343, 370, 407, 420, 439, 457, 480, 505, 546, 553, 590, 663, 684, 690, 725, 766, 774, 790, 817, 830, 858, 868, 882, 894, 912, 940, 963, 970, 1006, 1023, 1060, 1076, 1108, 1117, 1124, 1135, 1153, 1180, 1182, 1195, 1207, 1237, 1259, 1280, 1287, 1296, 1310, 1326, 1335, 1343, 1350, 1362, 1383, 1398, 1404, 1412, 1422, 1426, 1461, 1467, 1473, 1480, 1483, 1489, 1491, 1501, 1504, 1515, 3025, 3025, 3026, 3029, 3032, 3033, 3047, 3058, 3060, 3077, 3082, 3084, 3084, 3109, 3112, 3120, 3123, 3133, 3134, 3529, 3811
Zero-point energy: 844 kJ/mol
Entropy at 298.15 K (vibrations below 60 cm^-1 counted as 60): 622.4 J/(mol K)
Rotational constants (GHz): 0.563, 0.211, 0.179

**O[C@H](c1nnc2ccncc2n1)N1CC[C@H]2OCC[C@H]2C1, C14H17N5O2**

Harmonic vibrations (cm^-1): 26, 30, 37, 57, 95, 128, 146, 170, 176, 191, 248, 280, 321, 343, 364, 374, 404, 427, 440, 478, 485, 500, 520, 560, 589, 621, 642, 658, 713, 717, 730, 795, 806, 810, 814, 836, 849, 862, 896, 929, 934, 944, 950, 952, 985, 998, 1004, 1023, 1030, 1047, 1048, 1068, 1088, 1100, 1114, 1160, 1178, 1193, 1206, 1220, 1236, 1243, 1260, 1266, 1270, 1274, 1297, 1320, 1331, 1349, 1350, 1357, 1380, 1382, 1393, 1399, 1404, 1413, 1418, 1420, 1450, 1470, 1474, 1482, 1496, 1502, 1504, 1537, 1572, 1614, 1641, 2974, 3026, 3035, 3046, 3055, 3061, 3076, 3080, 3084, 3093, 3100, 3112, 3113, 3176, 3198, 3219, 3749
Zero-point energy: 820 kJ/mol
Entropy at 298.15 K (vibrations below 60 cm^-1 counted as 60): 548.3 J/(mol K)
Rotational constants (GHz): 0.972, 0.146, 0.141

**O[C@H](c1nnc2ccncc2n1)N1CC[C@H]2OCC[C@@H]2C1, C14H17N5O2**

Harmonic vibrations (cm^-1): 25, 32, 38, 74, 94, 139, 170, 175, 179, 201, 232, 280, 304, 335, 353, 356, 396, 420, 429, 464, 483, 500, 518, 525, 564, 574, 624, 656, 687, 704, 749, 803, 804, 809, 830, 836, 857, 863, 914, 934, 950, 951, 970, 985, 986, 999, 1017, 1027, 1042, 1052, 1086, 1098, 1116, 1145, 1148, 1157, 1173, 1192, 1205, 1211, 1227, 1244, 1248, 1269, 1277, 1290, 1298, 1308, 1332, 1334, 1341, 1350, 1357, 1375, 1384, 1401, 1402, 1411, 1427, 1437, 1452, 1471, 1496, 1502, 1503, 1506, 1514, 1534, 1572, 1613, 1641, 2926, 2963, 2967, 3040, 3043, 3054, 3058, 3075, 3081, 3088, 3096, 3108, 3121, 3176, 3198, 3219, 3762
Zero-point energy: 819 kJ/mol
Entropy at 298.15 K (vibrations below 60 cm^-1 counted as 60): 547.7 J/(mol K)
Rotational constants (GHz): 0.858, 0.139, 0.135

**O=C(O)[C@H](C[SiH3])[N+](=O)[O-], C3H7NO4Si**

Harmonic vibrations (cm^-1): 24, 60, 84, 146, 181, 236, 268, 312, 421, 474, 520, 541, 598, 643, 682, 702, 760, 794, 842, 921, 947, 951, 962, 985, 1073, 1179, 1205, 1252, 1316, 1326, 1394, 1413, 1450, 1622, 1830, 2245, 2277, 2285, 3056, 3102, 3111, 3772
Zero-point energy: 287 kJ/mol
Entropy at 298.15 K (vibrations below 60 cm^-1 counted as 60): 413.1 J/(mol K)
Rotational constants (GHz): 1.658, 1.308, 0.901

**ClC[C@H]1CC[C@H](c2ccc(Cl)cc2)C1, C12H14Cl2**

Harmonic vibrations (cm^-1): 26, 43, 51, 98, 129, 170, 215, 228, 256, 317, 335, 385, 416, 471, 489, 532, 547, 586, 643, 701, 726, 732, 798, 837, 839, 842, 867, 906, 941, 950, 962, 980, 983, 1019, 1034, 1062, 1093, 1118, 1121, 1128, 1149, 1193, 1198, 1224, 1235, 1265, 1288, 1300, 1306, 1320, 1327, 1336, 1343, 1348, 1382, 1393, 1445, 1488, 1491, 1495, 1510, 1533, 1620, 1646, 3029, 3032, 3043, 3053, 3055, 3084, 3100, 3103, 3110, 3144, 3176, 3178, 3210, 3212
Zero-point energy: 610 kJ/mol
Entropy at 298.15 K (vibrations below 60 cm^-1 counted as 60): 478.6 J/(mol K)
Rotational constants (GHz): 1.579, 0.199, 0.188